Computed bond dissociation enthalpies (isolated molecules, 298.15 K, from a machine-learned potential, ±0.02 eV)

**NC(=O)COC(=O)c1cccc(O)c1**

bond  radicals formed                                   bond dissociation enthalpy (eV)
C-H   NC(=O)COC(=O)c1[c]c(O)ccc1 + hydrogen atom, [H]   4.980
C-H   NC(=O)COC(=O)c1cc[c]c(O)c1 + hydrogen atom, [H]   4.940
C-H   NC(=O)COC(=O)c1[c]ccc(O)c1 + hydrogen atom, [H]   4.938
C-H   NC(=O)COC(=O)c1c[c]cc(O)c1 + hydrogen atom, [H]   4.906
N-H   [NH]C(=O)COC(=O)c1cccc(O)c1 + hydrogen atom, [H]  4.906
C-O   NC(=O)COC(=O)c1c[c]ccc1 + hydroxyl radical, [OH]  4.863
C-C   NC(=O)CO[C]=O + Oc1c[c]ccc1                       4.693
C-N   amino radical, [NH2] + O=[C]COC(=O)c1cccc(O)c1    4.334
C-O   NC(=O)C[O] + O=[C]c1cccc(O)c1                     4.258
C-H   NC(=O)[CH]OC(=O)c1cccc(O)c1 + hydrogen atom, [H]  4.036
O-H   NC(=O)COC(=O)c1cccc([O])c1 + hydrogen atom, [H]   3.872
C-C   N[C]=O + [CH2]OC(=O)c1cccc(O)c1                   3.701
C-O   [CH2]C(N)=O + [O]C(=O)c1cccc(O)c1                 3.678

**CC(=O)c1ccc([N+](=O)[O-])nn1**

bond  radicals formed                                        bond dissociation enthalpy (eV)
C-H   CC(=O)c1[c]cc([N+](=O)[O-])nn1 + hydrogen atom, [H]    4.986
C-H   CC(=O)c1c[c]c([N+](=O)[O-])nn1 + hydrogen atom, [H]    4.953
C-C   acetyl radical, C[C]=O + O=[N+]([O-])c1cc[c]nn1        4.155
C-H   [CH2]C(=O)c1ccc([N+](=O)[O-])nn1 + hydrogen atom, [H]  4.139
C-C   methyl radical, [CH3] + O=[C]c1ccc([N+](=O)[O-])nn1    3.940
C-N   CC(=O)c1cc[c]nn1 + O=[N+][O-]                          2.778

**FCNC1CCC(C(F)(F)F)N1**

bond  radicals formed                               bond dissociation enthalpy (eV)
C-F   FCNC1CCC([C](F)F)N1 + fluorine atom, [F]      5.551
C-F   fluorine atom, [F] + [CH2]NC1CCC(C(F)(F)F)N1  4.908
N-H   FC[N]C1CCC(C(F)(F)F)N1 + hydrogen atom, [H]   4.479
C-H   F[CH]NC1CCC(C(F)(F)F)N1 + hydrogen atom, [H]  4.345
N-H   FCNC1CCC(C(F)(F)F)[N]1 + hydrogen atom, [H]   4.292
C-H   FCNC1C[CH]C(C(F)(F)F)N1 + hydrogen atom, [H]  4.285
C-H   FCNC1[CH]CC(C(F)(F)F)N1 + hydrogen atom, [H]  4.281
C-N   [CH2]F + [NH]C1CCC(C(F)(F)F)N1                4.077
C-C   FCNC1CC[CH]N1 + F[C](F)F                      4.043
C-H   FCN[C]1CCC(C(F)(F)F)N1 + hydrogen atom, [H]   4.012
C-H   FCNC1CC[C](C(F)(F)F)N1 + hydrogen atom, [H]   3.935
C-N   [NH]CF + FC(F)(F)C1CC[CH]N1                   3.655

**CC(C)n1cnnn1**

bond  radicals formed                          bond dissociation enthalpy (eV)
C-H   CC(C)n1[c]nnn1 + hydrogen atom, [H]      5.237
C-H   [CH2]C(C)n1cnnn1 + hydrogen atom, [H]    4.488
C-N   isopropyl radical, C[CH]C + C1=NN=N[N]1  4.336
C-H   C[C](C)n1cnnn1 + hydrogen atom, [H]      4.043
C-C   methyl radical, [CH3] + C[CH]n1cnnn1     3.700

**Cc1ccc(C=CC(O)C2CCC2)cc1**

bond  radicals formed                                    bond dissociation enthalpy (eV)
C-C   Cc1cc[c]cc1 + [CH]=CC(O)C1CCC1                     5.108
C-H   Cc1[c]cc(C=CC(O)C2CCC2)cc1 + hydrogen atom, [H]    4.873
C-H   Cc1c[c]c(C=CC(O)C2CCC2)cc1 + hydrogen atom, [H]    4.859
C-H   Cc1ccc(C=[C]C(O)C2CCC2)cc1 + hydrogen atom, [H]    4.750
O-H   Cc1ccc(C=CC([O])C2CCC2)cc1 + hydrogen atom, [H]    4.597
C-H   Cc1ccc([C]=CC(O)C2CCC2)cc1 + hydrogen atom, [H]    4.519
C-C   methyl radical, [CH3] + OC(C=Cc1cc[c]cc1)C1CCC1    4.492
C-H   Cc1ccc(C=CC(O)C2[CH]CC2)cc1 + hydrogen atom, [H]   4.350
C-H   Cc1ccc(C=CC(O)[C]2CCC2)cc1 + hydrogen atom, [H]    4.343
C-H   Cc1ccc(C=CC(O)C2C[CH]C2)cc1 + hydrogen atom, [H]   4.327
C-C   [CH]=Cc1ccc(C)cc1 + O[CH]C1CCC1                    4.229
C-H   [CH2]c1ccc(C=CC(O)C2CCC2)cc1 + hydrogen atom, [H]  3.819
C-O   Cc1ccc(C=C[CH]C2CCC2)cc1 + hydroxyl radical, [OH]  3.359
C-H   Cc1ccc(C=C[C](O)C2CCC2)cc1 + hydrogen atom, [H]    3.236
C-C   Cc1ccc(C=C[CH]O)cc1 + [CH]1CCC1                    3.018

**CCNC(=O)c1cccc(C)c1**

bond  radicals formed                                 bond dissociation enthalpy (eV)
C-H   CCNC(=O)c1cc[c]c(C)c1 + hydrogen atom, [H]      4.887
C-H   CCNC(=O)c1c[c]cc(C)c1 + hydrogen atom, [H]      4.884
C-H   CCNC(=O)c1[c]ccc(C)c1 + hydrogen atom, [H]      4.811
C-H   CCNC(=O)c1[c]c(C)ccc1 + hydrogen atom, [H]      4.796
N-H   CC[N]C(=O)c1cccc(C)c1 + hydrogen atom, [H]      4.603
C-C   CCNC(=O)c1c[c]ccc1 + methyl radical, [CH3]      4.486
C-H   [CH2]CNC(=O)c1cccc(C)c1 + hydrogen atom, [H]    4.439
C-C   CCN[C]=O + Cc1c[c]ccc1                          4.380
C-N   CC[NH] + Cc1cccc([C]=O)c1                       4.163
C-N   ethyl radical, [CH2]C + Cc1cccc(C([NH])=O)c1    4.082
C-H   C[CH]NC(=O)c1cccc(C)c1 + hydrogen atom, [H]     4.015
C-H   [CH2]c1cccc(C(=O)NCC)c1 + hydrogen atom, [H]    3.895
C-C   methyl radical, [CH3] + [CH2]NC(=O)c1cccc(C)c1  3.609

**CC(C)(C)CC(O)CCc1ccccc1**

bond  radicals formed                                     bond dissociation enthalpy (eV)
C-H   CC(C)(C)CC(O)CCc1[c]cccc1 + hydrogen atom, [H]      4.900
C-H   CC(C)(C)CC(O)CCc1cc[c]cc1 + hydrogen atom, [H]      4.891
C-H   CC(C)(C)CC(O)CCc1c[c]ccc1 + hydrogen atom, [H]      4.869
O-H   CC(C)(C)CC([O])CCc1ccccc1 + hydrogen atom, [H]      4.549
C-C   [CH2]CC(O)CC(C)(C)C + phenyl radical, [c]1ccccc1    4.459
C-H   [CH2]C(C)(C)CC(O)CCc1ccccc1 + hydrogen atom, [H]    4.343
C-H   CC(C)(C)CC(O)[CH]Cc1ccccc1 + hydrogen atom, [H]     4.331
C-H   CC(C)(C)[CH]C(O)CCc1ccccc1 + hydrogen atom, [H]     4.256
C-O   CC(C)(C)C[CH]CCc1ccccc1 + hydroxyl radical, [OH]    4.105
C-H   CC(C)(C)C[C](O)CCc1ccccc1 + hydrogen atom, [H]      4.012
C-H   CC(C)(C)CC(O)C[CH]c1ccccc1 + hydrogen atom, [H]     3.816
C-C   CC(C)(C)C[CH]O + [CH2]Cc1ccccc1                     3.748
C-C   methyl radical, [CH3] + C[C](C)CC(O)CCc1ccccc1      3.719
C-C   tert-butyl radical, C[C](C)C + [CH2]C(O)CCc1ccccc1  3.704
C-C   [CH2]C(C)(C)C + O[CH]CCc1ccccc1                     3.699
C-C   [CH2]C(O)CC(C)(C)C + benzyl radical, [CH2]c1ccccc1  3.419

**COC(=O)CNC(=O)C(N)CN**

bond  radicals formed                                 bond dissociation enthalpy (eV)
N-H   COC(=O)C[N]C(=O)C(N)CN + hydrogen atom, [H]     4.890
N-H   COC(=O)CNC(=O)C([NH])CN + hydrogen atom, [H]    4.371
N-H   COC(=O)CNC(=O)C(N)C[NH] + hydrogen atom, [H]    4.361
C-H   [CH2]OC(=O)CNC(=O)C(N)CN + hydrogen atom, [H]   4.340
C-O   methoxy radical, C[O] + NCC(N)C(=O)NC[C]=O      4.325
C-N   COC(=O)C[NH] + NCC(N)[C]=O                      4.282
C-N   [CH2]C(=O)OC + [NH]C(=O)C(N)CN                  4.117
C-H   COC(=O)CNC(=O)C(N)[CH]N + hydrogen atom, [H]    4.106
C-N   [CH2]C(N)C(=O)NCC(=O)OC + amino radical, [NH2]  3.841
C-O   methyl radical, [CH3] + NCC(N)C(=O)NCC([O])=O   3.798
C-C   CO[C]=O + [CH2]NC(=O)C(N)CN                     3.700
C-N   COC(=O)CNC(=O)[CH]CN + amino radical, [NH2]     3.693
C-H   COC(=O)CNC(=O)[C](N)CN + hydrogen atom, [H]     3.690
C-H   COC(=O)[CH]NC(=O)C(N)CN + hydrogen atom, [H]    3.678
C-C   COC(=O)CN[C]=O + N[CH]CN                        3.609
C-C   COC(=O)CNC(=O)[CH]N + [CH2]N                    3.133